Conformers, calculated (gas phase, atoms numbered as in the SMILES, hydrogens last, machine-learned potential, ±0.004 eV)

C=C[C@H](CC)C[C@H](C=C)[C@@H]1CO1

conformer: shape | ΔE (eV)
1: C1-C2-C3-C4 -118°; C2-C3-C4-C5 66°; C2-C3-C6-C7 -60°; C3-C6-C7-C8 -65°; C6-C7-C8-C9 124° | 0.000
2: C1-C2-C3-C4 -119°; C2-C3-C4-C5 63°; C2-C3-C6-C7 -173°; C3-C6-C7-C8 -177°; C6-C7-C8-C9 0° | 0.046
3: C1-C2-C3-C4 -119°; C2-C3-C4-C5 170°; C2-C3-C6-C7 -68°; C3-C6-C7-C8 -74°; C6-C7-C8-C9 -8° | 0.047
4: C1-C2-C3-C4 -116°; C2-C3-C4-C5 64°; C2-C3-C6-C7 -57°; C3-C6-C7-C8 -62°; C6-C7-C8-C9 -106° | 0.049
5: C1-C2-C3-C4 -121°; C2-C3-C4-C5 62°; C2-C3-C6-C7 -63°; C3-C6-C7-C8 -64°; C6-C7-C8-C9 -30° | 0.057

C=C[C@H](CC)C[C@@H](C=C)[C@H]1CO1

1: C1-C2-C3-C4 -111°; C2-C3-C4-C5 64°; C2-C3-C6-C7 -63°; C3-C6-C7-C8 173°; C6-C7-C8-C9 1° | 0.000
2: C1-C2-C3-C4 -116°; C2-C3-C4-C5 65°; C2-C3-C6-C7 -57°; C3-C6-C7-C8 177°; C6-C7-C8-C9 -113° | 0.001
3: C1-C2-C3-C4 -112°; C2-C3-C4-C5 64°; C2-C3-C6-C7 -63°; C3-C6-C7-C8 174°; C6-C7-C8-C9 -120° | 0.014
4: C1-C2-C3-C4 -121°; C2-C3-C4-C5 61°; C2-C3-C6-C7 -176°; C3-C6-C7-C8 58°; C6-C7-C8-C9 -125° | 0.029
5: C1-C2-C3-C4 -121°; C2-C3-C4-C5 64°; C2-C3-C6-C7 -66°; C3-C6-C7-C8 159°; C6-C7-C8-C9 -123° | 0.049

C=C[C@H](CC)C[C@H](C=C)[N+](=O)[O-]

1: C1-C2-C3-C4 -119°; C2-C3-C4-C5 64°; C2-C3-C6-C7 -63°; C3-C6-C7-C8 -68°; C6-C7-C8-C9 123° | 0.000
2: C1-C2-C3-C4 -113°; C2-C3-C4-C5 -63°; C2-C3-C6-C7 -65°; C3-C6-C7-C8 -68°; C6-C7-C8-C9 121° | 0.052
3: C1-C2-C3-C4 -127°; C2-C3-C4-C5 67°; C2-C3-C6-C7 49°; C3-C6-C7-C8 -177°; C6-C7-C8-C9 122° | 0.080
4: C1-C2-C3-C4 -121°; C2-C3-C4-C5 64°; C2-C3-C6-C7 -63°; C3-C6-C7-C8 -74°; C6-C7-C8-C9 -8° | 0.081
5: C1-C2-C3-C4 -123°; C2-C3-C4-C5 61°; C2-C3-C6-C7 -177°; C3-C6-C7-C8 175°; C6-C7-C8-C9 5° | 0.089

C=C[C@H](CC)C[C@@H](C=C)[N+](=O)[O-]

1: C1-C2-C3-C4 -127°; C2-C3-C4-C5 63°; C2-C3-C6-C7 -64°; C3-C6-C7-C8 -179°; C6-C7-C8-C9 -121° | 0.000
2: C1-C2-C3-C4 -125°; C2-C3-C4-C5 173°; C2-C3-C6-C7 -64°; C3-C6-C7-C8 -179°; C6-C7-C8-C9 -121° | 0.028
3: C1-C2-C3-C4 -126°; C2-C3-C4-C5 63°; C2-C3-C6-C7 -63°; C3-C6-C7-C8 179°; C6-C7-C8-C9 -1° | 0.053
4: C1-C2-C3-C4 -121°; C2-C3-C4-C5 -64°; C2-C3-C6-C7 -66°; C3-C6-C7-C8 -179°; C6-C7-C8-C9 -120° | 0.055
5: C1-C2-C3-C4 100°; C2-C3-C4-C5 58°; C2-C3-C6-C7 -64°; C3-C6-C7-C8 -179°; C6-C7-C8-C9 -122° | 0.086

C=C[C@H](CC)C[C@H](C=C)c1ccc(C#N)cc1

1: C1-C2-C3-C4 -119°; C2-C3-C4-C5 63°; C2-C3-C6-C7 -64°; C3-C6-C7-C8 -66°; C6-C7-C8-C9 118° | 0.000
2: C1-C2-C3-C4 -122°; C2-C3-C4-C5 61°; C2-C3-C6-C7 -69°; C3-C6-C7-C8 -72°; C6-C7-C8-C9 -10° | 0.019
3: C1-C2-C3-C4 -123°; C2-C3-C4-C5 62°; C2-C3-C6-C7 -175°; C3-C6-C7-C8 179°; C6-C7-C8-C9 -1° | 0.027
4: C1-C2-C3-C4 -116°; C2-C3-C4-C5 172°; C2-C3-C6-C7 -63°; C3-C6-C7-C8 -68°; C6-C7-C8-C9 118° | 0.038
5: C1-C2-C3-C4 -121°; C2-C3-C4-C5 170°; C2-C3-C6-C7 -68°; C3-C6-C7-C8 -71°; C6-C7-C8-C9 -11° | 0.041

C=C[C@H](CC)C[C@@H](C=C)c1ccc(C#N)cc1

1: C1-C2-C3-C4 -115°; C2-C3-C4-C5 64°; C2-C3-C6-C7 -62°; C3-C6-C7-C8 177°; C6-C7-C8-C9 3° | 0.000
2: C1-C2-C3-C4 -116°; C2-C3-C4-C5 65°; C2-C3-C6-C7 -60°; C3-C6-C7-C8 179°; C6-C7-C8-C9 -115° | 0.006
3: C1-C2-C3-C4 -112°; C2-C3-C4-C5 173°; C2-C3-C6-C7 -62°; C3-C6-C7-C8 176°; C6-C7-C8-C9 3° | 0.026
4: C1-C2-C3-C4 -112°; C2-C3-C4-C5 -63°; C2-C3-C6-C7 -63°; C3-C6-C7-C8 178°; C6-C7-C8-C9 -114° | 0.061
5: C1-C2-C3-C4 -121°; C2-C3-C4-C5 61°; C2-C3-C6-C7 -173°; C3-C6-C7-C8 59°; C6-C7-C8-C9 -119° | 0.079